Conformers, computed (gas phase, atoms numbered as in the SMILES, hydrogens last, ±0.4 kJ/mol):

**CC(C)O/N=C(\Br)c1ncns1**

| conformer | shape | ΔE (kJ/mol) |
| --- | --- | --- |
| 1 | C1-C2-O4-N5 167°; C2-O4-N5-C6 178°; N5-C6-C8-N9 -178° | 0.0 |
| 2 | C1-C2-O4-N5 -64°; C2-O4-N5-C6 180°; N5-C6-C8-N9 -180° | 2.8 |
| 3 | C1-C2-O4-N5 167°; C2-O4-N5-C6 177°; N5-C6-C8-N9 -1° | 7.1 |
| 4 | C1-C2-O4-N5 -63°; C2-O4-N5-C6 -180°; N5-C6-C8-N9 -1° | 9.3 |

**C=Cc1cccc(C(C)C)n1**

| conformer | shape | ΔE (kJ/mol) |
| --- | --- | --- |
| 1 | C1-C2-C3-C4 180°; C6-C7-C8-C9 119° | 0.0 |
| 2 | C1-C2-C3-C4 -12°; C6-C7-C8-C9 118° | 3.1 |
| 3 | C1-C2-C3-C4 -14°; C6-C7-C8-C9 61° | 6.9 |